## Conformers, computed (isolated molecules, atoms numbered as in the SMILES, hydrogens last, ±0.004 eV)

### N#C/C=C\C=C/CCO

conformer,shape,energy above the lowest (eV)
1,C3-C4-C5-C6 -180°; C5-C6-C7-C8 -95°; C6-C7-C8-O9 65°; C7-C8-O9-H18 -63°,0.000
2,C3-C4-C5-C6 -177°; C5-C6-C7-C8 -93°; C6-C7-C8-O9 70°; C7-C8-O9-H18 -172°,0.047
3,C3-C4-C5-C6 179°; C5-C6-C7-C8 -122°; C6-C7-C8-O9 -63°; C7-C8-O9-H18 176°,0.059
4,C3-C4-C5-C6 180°; C5-C6-C7-C8 -109°; C6-C7-C8-O9 -177°; C7-C8-O9-H18 -180°,0.061
5,C3-C4-C5-C6 180°; C5-C6-C7-C8 -102°; C6-C7-C8-O9 -60°; C7-C8-O9-H18 76°,0.075

### N#C/C=C\C=C\CCO

conformer,shape,energy above the lowest (eV)
1,C3-C4-C5-C6 178°; C5-C6-C7-C8 -111°; C6-C7-C8-O9 65°; C7-C8-O9-H18 -53°,0.000
2,C3-C4-C5-C6 180°; C5-C6-C7-C8 121°; C6-C7-C8-O9 62°; C7-C8-O9-H18 -177°,0.005
3,C3-C4-C5-C6 -179°; C5-C6-C7-C8 -116°; C6-C7-C8-O9 -175°; C7-C8-O9-H18 -177°,0.034
4,C3-C4-C5-C6 -180°; C5-C6-C7-C8 -123°; C6-C7-C8-O9 59°; C7-C8-O9-H18 60°,0.038
5,C3-C4-C5-C6 180°; C5-C6-C7-C8 0°; C6-C7-C8-O9 -179°; C7-C8-O9-H18 -179°,0.039

### N#C/C=C/C=C/CN

conformer,shape,energy above the lowest (eV)
1,C3-C4-C5-C6 -180°; C5-C6-C7-N8 6°; C6-C7-N8-H15 71°,0.000
2,C3-C4-C5-C6 -180°; C5-C6-C7-N8 0°; C6-C7-N8-H15 59°,0.010
3,C3-C4-C5-C6 -180°; C5-C6-C7-N8 -125°; C6-C7-N8-H15 68°,0.011
4,C3-C4-C5-C6 180°; C5-C6-C7-N8 -117°; C6-C7-N8-H15 53°,0.018
5,C3-C4-C5-C6 29°; C5-C6-C7-N8 -127°; C6-C7-N8-H15 68°,0.143

### N#C/C=C\C=C/CN

conformer,shape,energy above the lowest (eV)
1,C3-C4-C5-C6 -180°; C5-C6-C7-N8 -115°; C6-C7-N8-H15 53°,0.000
2,C3-C4-C5-C6 -179°; C5-C6-C7-N8 -125°; C6-C7-N8-H15 -175°,0.000
3,C3-C4-C5-C6 -178°; C5-C6-C7-N8 -34°; C6-C7-N8-H15 -178°,0.034
4,C3-C4-C5-C6 178°; C5-C6-C7-N8 116°; C6-C7-N8-H15 57°,0.057
5,C3-C4-C5-C6 53°; C5-C6-C7-N8 -128°; C6-C7-N8-H15 74°,0.087